**Calculated enthalpies of isomers (gas phase, 298.15 K)**

C14H18O (±0.2 kcal/mol)

| isomer | enthalpy above the lowest of these (kcal/mol) |
| --- | --- |
| c1ccc(O[C@H]2CC[C@@H]2C2CCC2)cc1 | 0.1 |
| c1ccc(O[C@H]2CC[C@H]2C2CCC2)cc1 | 0.0 |

C11H17NS2 (±0.6 kcal/mol)

| isomer | enthalpy above the lowest of these (kcal/mol) |
| --- | --- |
| CN(C)CSSCCc1ccccc1 | 13.5 |
| Cc1ccc(CSSCN(C)C)cc1 | 10.7 |
| CC(C)(C)CSSCc1ccncc1 | 0.0 |

C6H5NO (±0.18 kcal/mol)

| isomer | enthalpy above the lowest of these (kcal/mol) |
| --- | --- |
| C#C/C=C\C=N/C=O | 2.1 |
| C#C/C=C/C=N\C=O | 1.9 |
| C#C/C=C\C=N\C=O | 1.2 |
| C#C/C=C/C=N/C=O | 0.0 |

C3H11NO2Si (±0.3 kcal/mol)

| isomer | enthalpy above the lowest of these (kcal/mol) |
| --- | --- |
| COC[SiH2]OCN | 36.7 |
| N[SiH2]OCCCO | 0.0 |

C16H27ClF3NO2S (±0.3 kcal/mol)

| isomer | enthalpy above the lowest of these (kcal/mol) |
| --- | --- |
| CCO[C@]1(Cl)CCCC[C@H]([C@H](CC2CCSCC2)OC(F)(F)F)N1 | 3.5 |
| CCO[C@]1(Cl)CCCC[C@@H]([C@H](CC2CCSCC2)OC(F)(F)F)N1 | 3.2 |
| CCO[C@]1(Cl)CCCC[C@H]([C@@H](CC2CCSCC2)OC(F)(F)F)N1 | 2.4 |
| CCO[C@]1(Cl)CCCC[C@@H]([C@@H](CC2CCSCC2)OC(F)(F)F)N1 | 0.0 |

C7H11NOSi (±0.5 kcal/mol)

| isomer | enthalpy above the lowest of these (kcal/mol) |
| --- | --- |
| NC(=O)[C@@H]1C=C[C@H]([SiH3])C=C1 | 5.1 |
| CC(=O)Cc1ccc([SiH3])[nH]1 | 0.0 |